Distorted molecules: calculated positions (Å) and forces (eV/Å, ±0.009); atoms in the order of the SMILES, hydrogens last

**C=C(CO)CO/C=C/CCl**

Energy above the relaxed shape: 4.118 eV

C1: at (1.810, 0.213, 2.164); force (0.433, -1.578, 6.728)
C2: at (1.726, 0.441, 0.950); force (-1.282, 0.263, -6.644)
C3: at (2.870, 0.975, 0.232); force (-5.139, -0.942, -7.147)
O4: at (3.200, 0.071, -1.030); force (-1.948, 5.223, 0.875)
C5: at (0.404, 0.234, 0.102); force (4.113, 3.116, -1.712)
O6: at (-0.496, -0.275, 0.868); force (-7.264, -2.666, 3.748)
C7: at (-1.822, -0.600, 0.329); force (4.091, 2.968, -4.138)
C8: at (-2.093, -0.309, -1.049); force (-10.015, -5.773, 15.532)
C9: at (-3.434, -0.667, -1.358); force (-1.658, 0.519, -3.430)
Cl10: at (-4.450, 0.879, -1.918); force (0.591, -0.971, 0.644)
H11: at (1.010, -0.245, 2.688); force (-0.740, -0.088, 0.545)
H12: at (2.701, 0.392, 2.757); force (0.048, 0.007, -0.233)
H13: at (3.655, 1.245, 0.717); force (5.111, 0.903, 3.289)
H14: at (2.479, 1.900, -0.246); force (0.556, -0.439, -0.184)
H15: at (3.540, -0.671, -0.661); force (1.646, -3.618, 1.679)
H16: at (0.528, -0.478, -0.671); force (1.074, -0.186, -1.600)
H17: at (0.175, 1.283, -0.318); force (-0.013, -1.333, 0.295)
H18: at (-2.517, -0.956, 1.034); force (-0.371, -0.301, 0.826)
H19: at (-1.465, -0.065, -1.576); force (11.098, 4.749, -9.991)
H20: at (-3.479, -1.223, -2.302); force (-0.161, 0.015, 0.315)
H21: at (-4.014, -1.191, -0.629); force (-0.172, 0.134, 0.601)

**[O-]/[O+]=C\Cl**

Energy above the relaxed shape: 0.015 eV

O1: at (-1.547, -0.660, -0.559); force (0.070, -0.157, -0.018)
O2: at (-0.874, 0.393, -0.082); force (0.550, 0.437, 0.183)
C3: at (0.380, 0.291, 0.161); force (-0.571, 0.275, 0.118)
Cl4: at (1.177, -1.142, -0.066); force (0.243, -0.305, -0.080)
H5: at (0.882, 1.164, 0.574); force (-0.292, -0.249, -0.203)

**[SiH3]c1ccco1**

Energy above the relaxed shape: 1.824 eV

Si1: at (0.481, 1.194, 1.705); force (0.080, 0.038, -0.102)
C2: at (0.040, 0.142, 0.247); force (1.230, 1.686, 0.933)
C3: at (0.493, 0.121, -1.040); force (1.039, 1.237, 0.281)
C4: at (-0.218, -0.916, -1.719); force (5.671, 3.820, -5.848)
C5: at (-0.909, -1.294, -0.790); force (-11.764, -11.533, 2.985)
O6: at (-0.918, -0.834, 0.398); force (1.307, 2.012, 1.504)
H7: at (1.010, 0.368, 2.807); force (-0.005, -0.003, 0.010)
H8: at (1.514, 2.137, 1.242); force (0.006, 0.016, 0.025)
H9: at (-0.696, 1.935, 2.191); force (-0.013, 0.002, 0.011)
H10: at (1.246, 0.771, -1.450); force (0.042, 0.088, 0.103)
H11: at (-0.123, -1.217, -2.747); force (-0.191, -0.123, 0.230)
H12: at (-1.775, -2.249, -0.836); force (2.599, 2.760, -0.132)

**C#CCC[C@@H](S)Cl**

Energy above the relaxed shape: 0.225 eV

C1: at (-1.979, 1.931, -0.526); force (0.023, -0.012, 0.001)
C2: at (-0.903, 1.623, -0.078); force (0.005, 0.005, -0.005)
C3: at (0.396, 1.197, 0.440); force (-0.023, 0.003, 0.013)
C4: at (0.847, -0.131, -0.171); force (-0.006, -0.075, 0.496)
C5: at (-0.124, -1.270, 0.081); force (0.065, -0.422, 0.868)
S6: at (0.292, -2.770, -0.815); force (-0.081, 0.204, 0.456)
Cl7: at (-0.287, -1.594, 2.026); force (0.177, 0.407, -2.100)
H8: at (-2.925, 2.219, -0.911); force (-0.015, 0.008, -0.002)
H9: at (0.338, 1.106, 1.525); force (0.002, -0.027, 0.001)
H10: at (1.141, 1.962, 0.218); force (-0.002, -0.005, -0.008)
H11: at (1.824, -0.403, 0.231); force (0.013, 0.020, -0.023)
H12: at (0.945, -0.021, -1.251); force (-0.056, -0.064, -0.014)
H13: at (-1.123, -1.001, -0.255); force (-0.099, -0.048, 0.361)
H14: at (1.539, -2.874, -0.337); force (-0.003, 0.006, -0.046)

**C=CC(C=C)N/C=C/c1ccc(C#N)cc1**

Energy above the relaxed shape: 8.657 eV

C1: at (1.355, 3.289, -3.523); force (-1.166, -6.212, 11.835)
C2: at (0.157, 2.919, -2.967); force (4.111, -2.248, 1.698)
C3: at (0.092, 1.921, -1.571); force (-8.345, 6.125, -5.750)
C4: at (-0.997, 2.809, -0.816); force (17.403, 4.084, -3.901)
C5: at (-2.041, 2.567, -0.406); force (-15.923, -9.652, 2.315)
N6: at (-0.525, 0.772, -2.002); force (0.478, -5.746, 0.590)
C7: at (-0.268, -0.372, -1.065); force (-0.555, 0.897, -2.253)
C8: at (0.136, -0.282, 0.208); force (-1.169, 3.226, -0.587)
C9: at (0.180, -1.281, 1.159); force (0.214, -4.145, 1.457)
C10: at (0.731, -1.153, 2.474); force (-0.686, 8.080, -5.674)
C11: at (0.850, -2.118, 3.312); force (1.358, -3.477, 5.617)
C12: at (0.656, -3.418, 3.091); force (-2.714, -1.781, -6.218)
C13: at (0.736, -4.562, 3.955); force (0.456, 0.752, 0.051)
N14: at (0.900, -5.424, 4.722); force (-0.248, 0.297, -0.491)
C15: at (0.086, -3.556, 1.588); force (0.885, -9.191, 5.827)
C16: at (-0.264, -2.645, 0.752); force (1.988, 5.098, 1.802)
H17: at (2.224, 3.344, -2.799); force (-0.742, -0.676, -1.190)
H18: at (1.405, 3.859, -4.209); force (0.532, 6.930, -9.315)
H19: at (-0.700, 3.026, -3.525); force (-2.189, 0.112, -0.838)
H20: at (0.989, 1.910, -1.248); force (5.986, -0.321, 2.855)
H21: at (-0.581, 3.778, -0.510); force (0.261, -0.033, -0.398)
H22: at (-2.802, 3.080, 0.042); force (-1.288, 1.485, 1.173)
H23: at (-2.563, 1.301, -0.846); force (1.505, 3.510, 1.474)
H24: at (-0.459, 0.492, -3.018); force (0.186, 0.518, 1.913)
H25: at (-0.446, -1.374, -1.433); force (-0.062, 0.284, -0.707)
H26: at (0.062, 0.690, 0.651); force (0.733, 0.852, 0.043)
H27: at (1.084, -0.021, 2.722); force (-0.887, -2.933, -0.324)
H28: at (1.161, -1.987, 4.302); force (0.646, 1.161, 1.401)
H29: at (-0.133, -4.791, 1.404); force (0.477, 3.605, 0.065)
H30: at (-0.649, -2.827, -0.165); force (-1.240, -0.600, -2.473)

**F[C@@H]1CC[C@@H](c2cccs2)C1**

Energy above the relaxed shape: 1.129 eV

F1: at (-0.954, -1.283, 2.999); force (-0.007, -0.004, -0.003)
C2: at (-1.427, -1.307, 1.682); force (0.009, -0.010, -0.014)
C3: at (-0.505, -2.179, 0.857); force (0.012, -0.004, 0.053)
C4: at (0.747, -1.312, 0.701); force (0.008, 0.020, -0.006)
C5: at (0.235, 0.159, 0.673); force (0.338, 0.386, 0.590)
C6: at (0.457, 0.854, -0.633); force (-0.393, -0.835, 0.991)
C7: at (1.184, 1.987, -0.871); force (-0.431, -0.707, 0.241)
C8: at (1.204, 2.366, -2.243); force (-0.912, -1.231, -0.455)
C9: at (0.490, 1.511, -3.029); force (-0.767, -1.353, 0.798)
S10: at (-0.348, -0.006, -1.921); force (2.396, 4.116, -2.385)
C11: at (-1.259, 0.070, 1.077); force (-0.004, 0.032, 0.071)
H12: at (-2.459, -1.651, 1.726); force (0.004, 0.005, 0.001)
H13: at (-0.977, -2.358, -0.111); force (-0.006, -0.013, -0.010)
H14: at (-0.316, -3.141, 1.330); force (-0.004, 0.004, -0.005)
H15: at (1.398, -1.451, 1.561); force (0.007, 0.003, 0.026)
H16: at (1.317, -1.556, -0.193); force (0.007, -0.012, -0.007)
H17: at (0.775, 0.736, 1.423); force (-0.012, -0.052, 0.139)
H18: at (1.690, 2.528, -0.085); force (-0.046, -0.079, 0.043)
H19: at (1.723, 3.231, -2.626); force (-0.042, -0.022, -0.122)
H20: at (0.337, 1.552, -4.094); force (-0.160, -0.237, 0.020)
H21: at (-1.557, 0.856, 1.768); force (0.011, -0.006, -0.005)
H22: at (-1.893, 0.142, 0.192); force (-0.011, 0.002, 0.040)

**C=C(F)/C=C/OC(F)(F)F**

Energy above the relaxed shape: 0.832 eV

C1: at (2.609, 0.782, 1.510); force (5.188, 2.410, 4.615)
C2: at (1.819, 0.401, 0.643); force (-6.269, -3.365, -6.741)
F3: at (2.252, -0.098, -0.618); force (-0.023, 0.784, 1.811)
C4: at (0.295, 0.299, 0.672); force (4.751, 1.659, 2.599)
C5: at (-0.396, -0.154, -0.296); force (-1.685, -0.516, -2.222)
O6: at (-1.754, -0.121, -0.169); force (-1.050, -0.361, -0.967)
C7: at (-2.454, -0.634, -1.238); force (0.582, -2.645, 2.730)
F8: at (-3.702, -0.650, -0.869); force (-0.822, 0.178, -0.032)
F9: at (-2.087, -1.941, -1.480); force (-0.098, 0.977, 0.292)
F10: at (-2.303, -0.015, -2.329); force (0.390, 1.640, -2.094)
H11: at (2.258, 1.175, 2.464); force (0.038, -0.231, -0.354)
H12: at (3.695, 0.800, 1.322); force (-0.764, -0.068, 0.165)
H13: at (-0.124, 0.742, 1.540); force (-0.618, -0.008, 0.608)
H14: at (-0.023, -0.437, -1.250); force (0.380, -0.454, -0.409)

**CCC/C=N/O**

Energy above the relaxed shape: 0.906 eV

C1: at (1.957, 0.557, -1.273); force (-3.749, 1.983, -0.699)
C2: at (0.969, 0.457, -0.057); force (0.124, 0.414, -0.796)
C3: at (-0.256, -0.392, -0.354); force (1.998, -3.318, 1.866)
C4: at (-1.128, -0.686, 0.831); force (6.207, -2.190, 0.541)
N5: at (-2.233, -0.236, 0.789); force (-6.205, 2.678, 0.397)
O6: at (-2.931, -0.448, 1.992); force (2.680, -1.742, 0.755)
H7: at (2.723, 1.241, -0.978); force (0.864, 0.072, -0.130)
H8: at (2.278, -0.423, -1.588); force (0.236, -0.013, -0.184)
H9: at (1.309, 1.124, -2.113); force (1.751, -1.517, 1.403)
H10: at (0.594, 1.452, 0.271); force (0.533, -0.434, -0.313)
H11: at (1.566, 0.051, 0.741); force (-0.121, -0.306, 0.676)
H12: at (-0.856, -0.062, -1.101); force (-1.634, 1.607, -2.184)
H13: at (0.041, -1.416, -0.711); force (0.283, 0.744, 0.157)
H14: at (-0.725, -1.273, 1.702); force (-0.404, 0.673, -0.732)
H15: at (-3.750, -0.061, 1.900); force (-2.562, 1.350, -0.752)